**Conformers, computed (isolated molecules, atoms numbered as in the SMILES, hydrogens last, machine-learned potential, ±0.1 kcal/mol)**

CC(C)c1c(O)oc(C(C)(C)C)c1CNC#N:

conformer: shape | energy above the lowest (kcal/mol)
- 1: C1-C2-C4-C5 -110°; C4-C5-O6-H25 -176°; O7-C8-C9-C10 171°; C8-C13-C14-N15 -80°; C13-C14-N15-C16 -173° | 0.00
- 2: C1-C2-C4-C5 -51°; C4-C5-O6-H25 176°; O7-C8-C9-C10 -9°; C8-C13-C14-N15 -105°; C13-C14-N15-C16 -179° | 0.16
- 3: C1-C2-C4-C5 -109°; C4-C5-O6-H25 -172°; O7-C8-C9-C10 177°; C8-C13-C14-N15 -95°; C13-C14-N15-C16 50° | 0.39
- 4: C1-C2-C4-C5 67°; C4-C5-O6-H25 -1°; O7-C8-C9-C10 -127°; C8-C13-C14-N15 -107°; C13-C14-N15-C16 -174° | 1.20
- 5: C1-C2-C4-C5 -58°; C4-C5-O6-H25 -12°; O7-C8-C9-C10 -8°; C8-C13-C14-N15 -113°; C13-C14-N15-C16 46° | 1.65

CC(C)c1c(S)sc2nc(S)c(OCC(=O)O)c(OC(F)(F)F)c12:

- 1: C1-C2-C4-C5 65°; C4-C5-S6-H32 -151°; N9-C10-S11-H33 173°; C10-C12-O13-C14 -103°; C12-O13-C14-C15 160° | 0.00
- 2: C1-C2-C4-C5 -123°; C4-C5-S6-H32 139°; N9-C10-S11-H33 175°; C10-C12-O13-C14 128°; C12-O13-C14-C15 -132° | 0.47
- 3: C1-C2-C4-C5 -119°; C4-C5-S6-H32 162°; N9-C10-S11-H33 7°; C10-C12-O13-C14 94°; C12-O13-C14-C15 -179° | 1.03
- 4: C1-C2-C4-C5 61°; C4-C5-S6-H32 150°; N9-C10-S11-H33 -3°; C10-C12-O13-C14 -73°; C12-O13-C14-C15 142° | 1.33
- 5: C1-C2-C4-C5 -106°; C4-C5-S6-H32 -145°; N9-C10-S11-H33 -4°; C10-C12-O13-C14 -108°; C12-O13-C14-C15 -176° | 1.54

CC(C)c1c[nH]c(B(O)O)c1:

- 1: C1-C2-C4-C5 -115°; N6-C7-B8-O9 -180°; C7-B8-O9-H21 180°; C7-B8-O10-H22 180° | 0.00
- 2: C1-C2-C4-C5 116°; N6-C7-B8-O9 159°; C7-B8-O9-H21 -6°; C7-B8-O10-H22 -11° | 1.58

CC(C)c1c[nH]c(C(=O)C[C@H](N)c2nnns2)c1CN:

- 1: C1-C2-C4-C5 113°; N6-C7-C8-O9 4°; C7-C8-C10-C11 -176°; C8-C10-C11-N12 -65°; C10-C11-N12-H33 -51° | 0.00
- 2: C1-C2-C4-C5 -101°; N6-C7-C8-O9 2°; C7-C8-C10-C11 -171°; C8-C10-C11-N12 -69°; C10-C11-N12-H33 174°; hydrogen bond N12-H···O9 2.20 Å | 0.10
- 3: C1-C2-C4-C5 -24°; N6-C7-C8-O9 -159°; C7-C8-C10-C11 71°; C8-C10-C11-N12 42°; C10-C11-N12-H33 -50°; hydrogen bond N12-H···N20 2.27 Å | 0.79
- 4: C1-C2-C4-C5 -107°; N6-C7-C8-O9 177°; C7-C8-C10-C11 -178°; C8-C10-C11-N12 -66°; C10-C11-N12-H33 -50° | 1.36
- 5: C1-C2-C4-C5 -17°; N6-C7-C8-O9 -7°; C7-C8-C10-C11 -105°; C8-C10-C11-N12 -176°; C10-C11-N12-H33 166° | 1.77